Geometry (computed, gas phase, Å, at the energy minimum):

31
C11H14N2O4
H -0.9524 -0.8852 2.1185
O 0.1973 -3.4652 -0.5649
C -2.5960 -1.3681 -0.6596
C -3.5796 -0.5410 -1.4452
H 1.6909 -2.1691 -0.9953
O 3.2736 4.3916 1.2213
N 2.5550 4.0114 0.3089
H 2.1741 -0.0948 2.3297
C 0.7270 0.8847 -0.5674
H -4.5426 -1.0443 -1.4314
H -2.0430 0.2766 0.3963
H -3.2450 -0.4955 -2.4799
H 0.0898 0.5237 -1.3613
C 0.6408 -2.1385 -0.7042
H 0.0934 -1.6313 -1.5043
C 2.0362 2.6403 0.3779
H -0.7651 -3.4433 -0.6685
H -3.6916 0.4700 -1.0602
H 3.0445 2.2316 2.2170
O -2.4482 -2.5645 -0.8786
C -0.9221 -1.3686 1.1428
N -1.8864 -0.7082 0.2849
H 1.1104 -1.8956 1.3509
H -1.2421 -2.4015 1.2632
H 0.9648 2.8382 -1.4589
C 1.8993 0.5444 1.5013
C 2.3934 1.8403 1.4514
C 1.0599 0.0451 0.5015
O 2.2354 4.6895 -0.6566
C 1.2111 2.1845 -0.6370
C 0.5170 -1.3568 0.6077

Structure: CC(=O)NC[C@@H](CO)c1ccc([N+](=O)[O-])cc1

18
C7H8N2O
C 1.6971 0.2878 -0.1709
C -0.0781 -1.4706 -0.3229
C 0.3585 -0.0804 -0.0666
C 1.2169 2.4098 0.3709
C -0.5032 0.9520 0.2887
H -1.6741 -1.4542 1.2155
C -1.2013 -2.0828 0.4750
H -1.1116 -3.1223 0.7499
H 2.4449 -0.4493 -0.4403
H -2.0258 -0.8908 -1.2060
N -0.0900 2.1997 0.5100
H -1.5675 0.7827 0.4030
O 1.6575 3.6576 0.5847
C -1.4116 -1.7473 -0.9695
H -1.4662 -2.5573 -1.6801
H 0.7271 -2.1390 -0.5947
N 2.1456 1.5229 0.0429
H 0.8817 4.1816 0.8104

Structure: Oc1ncc(C2CC2)cn1